Calculated enthalpies of homolysis (isolated molecules, 298.15 K, some bonds left out, ±0.02 eV):

**CC(CCl)C(=O)OO**

bond	radicals formed	enthalpy of homolysis (eV)
O-O	CC(CCl)C([O])=O + [OH]	2.017
C-C	C[CH]C(=O)OO + [CH2]Cl	3.486
C-O	CC([C]=O)CCl + [O]O	3.579
C-Cl	[CH2]C(C)C(=O)OO + [Cl]	3.672
C-C	[CH3] + O=C([CH]CCl)OO	3.690
C-H	C[C](CCl)C(=O)OO + [H]	3.964
O-H	CC(CCl)C(=O)O[O] + [H]	4.248
C-H	CC([CH]Cl)C(=O)OO + [H]	4.273
C-H	[CH2]C(CCl)C(=O)OO + [H]	4.452

**COC(=O)CCc1cccc(C(N)=O)c1**

bond	radicals formed	enthalpy of homolysis (eV)
C-C	[CH2]C(=O)OC + [CH2]c1cccc(C(N)=O)c1	3.282
C-O	[CH3] + NC(=O)c1cccc(CCC([O])=O)c1	3.831
C-H	COC(=O)C[CH]c1cccc(C(N)=O)c1 + [H]	3.903
C-H	COC(=O)[CH]Cc1cccc(C(N)=O)c1 + [H]	4.100
C-C	CO[C]=O + [CH2]Cc1cccc(C(N)=O)c1	4.150
C-N	COC(=O)CCc1cccc([C]=O)c1 + [NH2]	4.280
C-H	[CH2]OC(=O)CCc1cccc(C(N)=O)c1 + [H]	4.346
C-O	C[O] + NC(=O)c1cccc(CC[C]=O)c1	4.386
C-C	COC(=O)CCc1c[c]ccc1 + N[C]=O	4.403
C-C	[CH2]CC(=O)OC + NC(=O)c1c[c]ccc1	4.537
C-H	COC(=O)CCc1[c]c(C(N)=O)ccc1 + [H]	4.811
N-H	COC(=O)CCc1cccc(C([NH])=O)c1 + [H]	4.820
C-H	COC(=O)CCc1cc[c]c(C(N)=O)c1 + [H]	4.843
C-H	COC(=O)CCc1[c]ccc(C(N)=O)c1 + [H]	4.879
C-H	COC(=O)CCc1c[c]cc(C(N)=O)c1 + [H]	4.888